**Heats of reaction (calculated, isolated molecules, 298.15 K, ±0.7 kcal/mol)**

| reaction | type | heat of reaction (kcal/mol) | ΔG (kcal/mol) |
| --- | --- | --- | --- |
| COc1ccc(CO)cn1 + chlorine (ClCl) → COc1ncc(CO)cc1Cl + hydrogen chloride (Cl) | chlorination of the aromatic ring | -27.0 | -26.5 |